Calculated reaction thermochemistry (isolated molecules, 298.15 K, ±3 kJ/mol)

reaction: type | heat of reaction (kJ/mol) | Gibbs energy of reaction (kJ/mol) | log10 K
CCCCP(=O)(O)O + chlorine (ClCl) → CC(Cl)CCP(=O)(O)O + hydrogen chloride (Cl): chlorination of a saturated carbon | -135 | -131 | 23.0
CCCCP(=O)(O)O + chlorine (ClCl) → CCC(Cl)CP(=O)(O)O + hydrogen chloride (Cl): chlorination of a saturated carbon | -130 | -123 | 21.6
CCCCP(=O)(O)O + methane (C) → propane (CCC) + CCP(=O)(O)O: exchange of groups with methane | 10 | 2 | -0.3
CCCCP(=O)(O)O + methane (C) → butane (CCCC) + methylphosphonic acid (CP(=O)(O)O): exchange of groups with methane | 5 | -4 | 0.6
CCCCP(=O)(OC)OC + methane (C) → propane (CCC) + CCP(=O)(OC)OC: exchange of groups with methane | 12 | 6 | -1.1
CCCCP(=O)(OC)OC + chlorine (ClCl) → COP(=O)(CCC(C)Cl)OC + hydrogen chloride (Cl): chlorination of a saturated carbon | -137 | -131 | 22.9
CCCCP(=O)(OC)OC + chlorine (ClCl) → CCCC(Cl)P(=O)(OC)OC + hydrogen chloride (Cl): chlorination of a saturated carbon | -112 | -107 | 18.8
CCCCP(=O)(OC)OC + water (O) → CCCCP(=O)(O)OC + methanol (CO): hydrolysis of the phosphate | 16 | 14 | -2.4
CCCCP(=O)(OC)OC + methane (C) → ethane (CC) + CCCP(=O)(OC)OC: exchange of groups with methane | 12 | 9 | -1.5
CN(C)CCCCC(=O)N=[N+]=[N-] + methane (C) → CCCCC(=O)N=[N+]=[N-] + trimethylamine (CN(C)C): exchange of groups with methane | 23 | 11 | -1.9
CN(C)CCCCC(=O)N=[N+]=[N-] → CN(C)CCCCN=C=O + nitrogen (N#N): rearrangement of the acyl azide to the isocyanate | -222 | -269 | 47.1
CN(C)CCCCC(=O)N=[N+]=[N-] + methane (C) → CCC(=O)N=[N+]=[N-] + CCCN(C)C: exchange of groups with methane | 20 | 3 | -0.6
CN(C)CCCCC(=O)N=[N+]=[N-] + chlorine (ClCl) → CN(C)CC(Cl)CCC(=O)N=[N+]=[N-] + hydrogen chloride (Cl): chlorination of a saturated carbon | -126 | -124 | 21.8
CN(C)CCCCC(=O)N=[N+]=[N-] + hydrogen ([H][H]) → CN(C)CCCCC(N)=O + nitrogen (N#N): reduction of the azide with hydrogen | -345 | -353 | 61.9
CN(C)CCCCC(=O)N=[N+]=[N-] + chlorine (ClCl) → CN(C)C(Cl)CCCC(=O)N=[N+]=[N-] + hydrogen chloride (Cl): chlorination of a saturated carbon | -144 | -144 | 25.2
CN(C)CCCCC(=O)N=[N+]=[N-] + acetylene (C#C) → CN(C)CCCCC(=O)n1ccnn1: addition of acetylene to the azide | -255 | -201 | 35.1
CN(C)CCCCC(F)(F)F + chlorine (ClCl) → CN(C)CCCC(Cl)C(F)(F)F + hydrogen chloride (Cl): chlorination of a saturated carbon | -111 | -107 | 18.8
CN(C)CCCCC(F)(F)F + chlorine (ClCl) → CN(CCl)CCCCC(F)(F)F + hydrogen chloride (Cl): chlorination of a saturated carbon | -143 | -140 | 24.6
CN(C)CCCCC(F)(F)F + methane (C) → CCCC(F)(F)F + CCN(C)C: exchange of groups with methane | 13 | 0 | -0.0
CN(C)CCCCC(F)(F)F + methane (C) → CCC(F)(F)F + CCCN(C)C: exchange of groups with methane | 12 | 0 | 0.0
CN(C)CCCCC1CC1 + methane (C) → CCCCC1CC1 + trimethylamine (CN(C)C): exchange of groups with methane | 15 | 6 | -1.1
CN(C)CCCCC1CC1 + hydrogen ([H][H]) → CCCCCCCN(C)C: opening of the three-membered ring with hydrogen | -148 | -117 | 20.5
CN(C)CCCCC1CC1 + chlorine (ClCl) → CN(C)CC(Cl)CCC1CC1 + hydrogen chloride (Cl): chlorination of a saturated carbon | -135 | -132 | 23.1
CN(C)CCCCC1CC1 + chlorine (ClCl) → CN(C)CCCCC1(Cl)CC1 + hydrogen chloride (Cl): chlorination of a saturated carbon | -128 | -125 | 22.0
CN(C)CCCCC1CC1 + hydrogen ([H][H]) → CC(C)CCCCN(C)C: opening of the three-membered ring with hydrogen | -155 | -121 | 21.1
CN(C)CCCCC1CC1 + methane (C) → CCCC1CC1 + CCN(C)C: exchange of groups with methane | 12 | 0 | -0.1
CN(C)CCCCC=O + chlorine (ClCl) → CN(C)CC(Cl)CCC=O + hydrogen chloride (Cl): chlorination of a saturated carbon | -130 | -127 | 22.2
CN(C)CCCCC=O + hydrogen cyanide (C#N) → CN(C)CCCCC(O)C#N: addition of hydrogen cyanide to the carbonyl group | -50 | -6 | 1.1
CN(C)CCCCC=O + methanol (CO) → COC(O)CCCCN(C)C: addition of methanol to the carbonyl group | -43 | 12 | -2.1
CN(C)CCCCC=O + hydrogen ([H][H]) → CN(C)CCCCCO: hydrogenation of the C=O bond | -67 | -30 | 5.3
CN(C)CCCCC=O + methylamine (CN) → CN=CCCCCN(C)C + water (O): imine formation with methylamine | -17 | -13 | 2.4
CN(C)CCCCC=O + water (O) → CN(C)CCCCC(O)O: hydration of the carbonyl group | -38 | 12 | -2.1
CN(C)CCCCC=O + methane (C) → acetaldehyde (CC=O) + CCCCN(C)C: exchange of groups with methane | 16 | 1 | -0.2
CN(C)CCCCC=O + hydrogen peroxide (OO) → CN(C)CCCCC(=O)O + water (O): oxidation of the C(=O)-H group with hydrogen peroxide | -370 | -367 | 64.3
CN(C)CCCCCN + chlorine (ClCl) → CN(C)CCCC(Cl)CN + hydrogen chloride (Cl): chlorination of a saturated carbon | -136 | -134 | 23.5
CN(C)CCCCCN + methane (C) → CCCCN(C)C + ethylamine (CCN): exchange of groups with methane | 10 | -1 | 0.2
CN(C)CCCCCN + chlorine (ClCl) → CN(C)CC(Cl)CCCN + hydrogen chloride (Cl): chlorination of a saturated carbon | -130 | -124 | 21.8
CN(C)CCCCCN + methane (C) → CCCN + CCCN(C)C: exchange of groups with methane | 11 | -1 | 0.2
CN(C)CCCCCc1ccccc1 + chlorine (ClCl) → CN(C)CCCCCc1cccc(Cl)c1 + hydrogen chloride (Cl): chlorination of the aromatic ring | -125 | -121 | 21.3
CN(C)CCCCCc1ccccc1 + chlorine (ClCl) → CN(C)CCCC(Cl)Cc1ccccc1 + hydrogen chloride (Cl): chlorination of a saturated carbon | -136 | -130 | 22.7
CN(C)CCCCCc1ccccc1 + methane (C) → CCCCc1ccccc1 + CCN(C)C: exchange of groups with methane | 12 | -1 | 0.2
CN(C)CCCCCc1ccccc1 + nitric acid (O[N+](=O)[O-]) → CN(C)CCCCCc1ccccc1[N+](=O)[O-] + water (O): nitration of the aromatic ring with nitric acid | -120 | -105 | 18.4
CN(C)CCCCCc1ccccc1 + chlorine (ClCl) → CN(C)CC(Cl)CCCc1ccccc1 + hydrogen chloride (Cl): chlorination of a saturated carbon | -132 | -129 | 22.5
CN(C)CCCCCc1ccccc1 + nitric acid (O[N+](=O)[O-]) → CN(C)CCCCCc1ccc([N+](=O)[O-])cc1 + water (O): nitration of the aromatic ring with nitric acid | -129 | -119 | 20.9
CN(C)CCCCCc1ccccc1 + methane (C) → CCCCN(C)C + ethylbenzene (CCc1ccccc1): exchange of groups with methane | 13 | 0 | 0.0
CN(C)CCCCCc1ccccc1 + chlorine (ClCl) → CN(C)CCCCCc1ccccc1Cl + hydrogen chloride (Cl): chlorination of the aromatic ring | -125 | -123 | 21.5